Calculated acidities (isolated molecules, 298.15 K, machine-learned potential, ±2 kJ/mol)

COC1CCCC(C(N)=O)C1

ion formed	atom	deprotonation enthalpy (kJ/mol)
COC1CCCC(C([NH-])=O)C1	N	1501
COC1CCC[C-](C(N)=O)C1	C	1555

COP(=O)(OC)C(C)CCC(N)=O

ion formed	atom	deprotonation enthalpy (kJ/mol)
COP(=O)(OC)C(C)CCC([NH-])=O	N	1502
COP(=O)(OC)C(C)C[CH-]C(N)=O	C	1545

COCC(=O)N(C)CS

ion formed	atom	deprotonation enthalpy (kJ/mol)
COCC(=O)N(C)C[S-]	S	1427
CO[CH-]C(=O)N(C)CS	C	1536